# Enthalpies of isomers (calculated, gas phase, 298.15 K, machine-learned potential, ±0.2 kcal/mol)

## C5H6N2

| isomer | relative enthalpy (kcal/mol) |
| --- | --- |
| C=C(N)/C=C/C#N | 0.0 |
| C=C(N)/C=C\C#N | 0.6 |

## C7H7F5O

| isomer | relative enthalpy (kcal/mol) |
| --- | --- |
| O=C1[C@H](C(F)F)CC[C@H]1C(F)(F)F | 0.0 |
| O=C1[C@@H](C(F)(F)F)CC[C@H]1C(F)F | 0.7 |